**Isomers of C10H11NO2, computed (isolated molecules, 298.15 K, machine-learned potential, ±0.01 eV)**

| isomer | relative enthalpy (eV) |
| --- | --- |
| CC/C=C/c1ccc([N+](=O)[O-])cc1 | 0.000 |
| CC/C=C\c1ccc([N+](=O)[O-])cc1 | 0.093 |